# Calculated geometry (gas phase, Å, at the energy minimum)

## CP(C)CNc1scnc1F, C6H10FN2PS

21
C6H10FN2PS
H 0.2661 0.4670 1.4688
C -1.6911 2.5470 1.1356
H -1.4113 2.4983 2.1869
H -3.1257 1.6451 -1.4751
C -0.1363 0.3573 0.4533
C 3.6069 -2.1356 -0.2739
H 4.6796 -2.1255 -0.3669
H -2.6358 3.0846 1.0664
C 1.2538 -1.5645 -0.0802
N 2.8922 -3.2192 -0.1746
C 1.5901 -2.8869 -0.0659
H -2.0418 0.3143 -1.8849
H -0.6847 -1.6355 0.3662
H -0.9302 3.1041 0.5869
H 0.4269 1.0267 -0.2034
N -0.0161 -1.0027 -0.0519
S 2.7126 -0.6590 -0.2353
P -1.9160 0.8523 0.4705
C -2.1306 1.2346 -1.3097
F 0.6770 -3.8520 0.0496
H -1.3856 1.9495 -1.6626

Rotational constants (GHz): 1.747, 0.392, 0.347

## CC(C)(C)CSSCB(O)O, C6H15BO2S2

26
C6H15BO2S2
H 1.7990 2.8688 1.7836
C 2.9305 0.9189 0.2301
H -0.9400 -2.3327 -1.4979
H 3.5024 1.8474 0.2266
H -3.4930 -4.3515 0.1407
H 1.6303 1.3141 2.6034
C 0.9340 2.0937 -0.6903
H -0.1210 2.3326 -0.5576
H 3.0972 0.4156 -0.7233
H -3.9592 -1.0588 -0.1116
O -3.9929 -2.0093 0.0342
C 0.7225 -0.1403 0.4616
B -2.9571 -2.6404 -0.5783
H 0.2023 2.1379 1.9622
H 1.1006 -0.7467 1.2883
H 0.9000 -0.6902 -0.4637
C 1.2552 1.9236 1.7792
O -2.8092 -3.9830 -0.4234
S -1.0808 -0.0785 0.7093
H 1.4931 3.0300 -0.7125
H 1.0507 1.6016 -1.6566
C -1.9337 -1.8876 -1.5228
S -1.8168 -0.1069 -1.1911
H 3.3237 0.2833 1.0250
H -2.2829 -1.9525 -2.5586
C 1.4451 1.2110 0.4433

Rotational constants (GHz): 1.782, 0.363, 0.358

## CS(=O)(=O)[C@@H]1CCC[C@@H]1/N=N/c1ccccc1, C12H16N2O2S

33
C12H16N2O2S
C 2.3776 -4.0853 -0.0295
H -0.5237 3.1886 1.9778
C 1.6030 -4.1086 1.1253
H 0.5240 2.2555 -1.6628
C -2.9973 -0.0915 -0.7261
H 0.1700 -3.0198 2.3203
C 0.1697 2.4927 1.5040
C -0.0234 2.8407 -0.9266
H 1.4878 -1.0208 -1.2118
H -3.4632 -0.7316 -1.4719
H -2.4502 -0.6868 0.0014
O -0.8234 0.0797 -2.1315
H 2.9965 -4.9349 -0.2812
H 0.9986 4.2157 0.4511
H -3.7452 0.5392 -0.2524
C 0.7927 -1.9076 0.6069
C 0.7941 -3.0228 1.4376
H 0.8637 2.1389 2.2642
N -0.0674 -0.8339 0.9871
H 1.8526 2.7092 0.1595
O -2.6121 1.7531 -2.5213
C 2.3435 -2.9768 -0.8738
H -1.4202 0.9569 1.5625
C 0.8674 3.1464 0.3011
N 0.2891 0.2736 0.5430
S -1.8635 0.9253 -1.6190
H -0.3939 3.7358 -1.4186
C -1.1875 2.0054 -0.3689
C 1.5533 -1.8799 -0.5609
C -0.6395 1.3421 0.9040
H -2.0224 2.6473 -0.0813
H 1.6211 -4.9725 1.7742
H 2.9281 -2.9734 -1.7826

Rotational constants (GHz): 0.737, 0.273, 0.239

## C1CC[C@@H]2CCSCC[C@H]2OC1, C10H18OS

30
C10H18OS
H 0.8344 -0.4173 1.0438
H 1.5710 -2.1529 -0.8102
C -0.4026 -1.8042 -0.0010
C -1.1835 -0.1450 1.7174
H 0.5756 0.5684 -3.1634
H -0.7471 -1.3117 -2.5880
H 0.9058 3.5015 1.1604
C 1.0480 -0.1070 -2.4404
C -0.1663 -0.4160 0.5991
H 0.6854 -2.0266 -3.2832
H -1.2664 0.5038 3.7766
H -2.0469 0.4084 1.3408
H -1.4360 -1.8555 -0.3634
C -0.2314 2.1013 -0.0259
H 0.3433 -3.2918 -1.3320
S -0.2928 2.3419 2.7624
H -0.3273 -2.5332 0.8096
C -0.1224 0.6557 -0.4939
C 0.5305 -2.2351 -1.1333
O 1.1256 0.5117 -1.1709
H -1.5645 -1.1062 2.0724
C 0.6088 2.4540 1.1993
H 0.3432 0.0740 3.2160
H -0.9424 0.4830 -1.2012
C -0.5860 0.5687 2.9268
H 2.0856 -0.2455 -2.7416
H 0.0827 2.7151 -0.8721
H -1.2733 2.3479 0.1818
H 1.5247 1.8643 1.2425
C 0.3244 -1.4516 -2.4283

Rotational constants (GHz): 1.630, 0.538, 0.436

## C[C@@H]1NCO[C@@H]2[C@@H](OCn3cnnn3)CCC[C@]12F, C11H18FN5O2

37
C11H18FN5O2
C -0.5832 -1.1792 1.0431
F -1.9853 -1.1404 0.9383
H 0.7605 0.8685 -2.4991
H 0.9837 -2.3756 -1.4616
C -1.1349 1.5393 1.1365
H 1.7880 -2.6529 1.3192
C 0.7163 1.8328 -1.9901
H -1.1414 2.6231 1.2361
O 1.3342 -0.6546 -0.3823
H 2.6227 -2.1416 -0.7934
C -0.2115 -2.6602 0.8730
C 1.5602 -2.0449 -0.5913
O -0.3369 1.8889 -1.0682
N -0.2462 4.0610 -4.6066
C -0.8417 0.8723 2.4869
C -0.5855 -3.5182 2.0646
N 0.6373 4.7725 -3.8495
H -0.6451 -0.5903 -1.0129
N 1.1902 -2.8528 0.5261
N 1.0792 4.0668 -2.8691
H -0.9243 2.0548 -4.3555
H -0.7915 -2.9920 0.0055
H -0.4773 -4.5686 1.8049
H -0.1733 1.5046 3.0713
C -0.0320 -0.3516 -0.1330
C -0.2038 -0.5245 2.3532
H -1.6142 -3.3322 2.3671
H 0.8860 -0.4490 2.3706
H 0.0665 -3.3127 2.9140
C -0.0803 1.1579 0.1240
N 0.4946 2.8576 -2.9718
H 1.6767 2.0374 -1.5161
H -0.4993 -1.1507 3.1925
C -0.3176 2.8830 -4.0385
H 0.9103 1.4411 0.5031
H -1.7703 0.7930 3.0482
H -2.1105 1.2372 0.7610

Rotational constants (GHz): 0.872, 0.186, 0.169

## C=C[C@@H](Cc1ccccc1)c1ccccc1, C16H16

32
C16H16
H -0.2731 4.4902 0.8524
C -2.4723 -1.6091 -0.4101
C 1.4758 3.3081 1.2471
H -2.8927 -1.9790 1.6319
H 3.0196 1.8705 1.6444
H -2.7022 -1.9127 -1.4261
C 2.3185 -1.6220 -2.0858
H -1.8297 0.3520 -0.8460
C 1.0992 0.9367 1.4550
C -1.1974 -0.0643 1.1540
C -0.7446 2.4041 1.0105
H -3.8071 -3.0095 0.4072
C 1.9645 2.0252 1.4666
C -3.0858 -2.2281 0.5979
H 1.4863 -0.0620 1.6122
H 0.0939 0.9337 -2.0067
H -0.7829 -0.9013 1.7190
C -0.2648 1.1121 1.2271
H -2.1544 0.1981 1.6088
C 0.5256 -0.0380 -1.8027
C 0.4277 -2.1627 -0.6919
C 1.7504 -0.3843 -2.3635
C 1.6532 -2.5114 -1.2478
H 2.1472 4.1550 1.2562
H -1.8032 2.5556 0.8374
C -0.1482 -0.9209 -0.9615
H -0.0910 -2.8600 -0.0461
H 2.0867 -3.4778 -1.0309
C -1.4472 -0.5143 -0.2960
C 0.1164 3.4956 1.0193
H 3.2704 -1.8933 -2.5200
H 2.2610 0.3139 -3.0119

Rotational constants (GHz): 0.697, 0.463, 0.323